Calculated geometry (isolated molecules, Å, at the energy minimum)

CO/N=C(/C(=O)O)[C@@H]1S[C@@H](NN)N[C@@H]2C[C@]21N, C8H15N5O3S

32
CO/N=C(/C(=O)O)[C@@H]1S[C@@H](NN)N[C@@H]2C[C@]21N C8H15N5O3S
C 1.524 -0.488 1.937
H -1.747 -3.605 -0.334
N -0.568 0.747 1.414
H 1.573 -0.303 -0.990
H -2.284 -0.909 0.559
C -1.582 -1.719 0.377
H -4.229 -2.400 -0.195
H -1.053 0.199 2.118
N -0.737 -1.941 1.571
N -2.336 -2.897 0.085
C 0.606 0.049 -0.634
C 0.544 -0.029 0.875
O 2.503 1.830 -0.904
C 0.580 -1.465 1.281
H -0.206 1.576 1.869
O -1.966 1.751 -0.734
C 3.481 2.825 -1.186
C 0.356 1.413 -1.218
H 2.565 -0.655 1.700
O -1.235 2.279 -2.768
H -0.772 -2.921 1.820
H 1.332 -0.077 2.917
H 3.234 3.754 -0.676
H 4.418 2.427 -0.811
S -0.633 -1.225 -1.203
H -3.269 -1.991 -1.460
N 1.275 2.292 -1.365
N -3.458 -2.711 -0.769
H 3.547 3.000 -2.258
C -1.020 1.858 -1.668
H -1.565 1.392 0.097
H 1.121 -2.058 0.551

Rotational constants (GHz): 0.654, 0.334, 0.261

CO/N=C(/C(=O)O)[C@@H]1S[C@@H](NN)N[C@H]2C[C@]21N, C8H15N5O3S

32
CO/N=C(/C(=O)O)[C@@H]1S[C@@H](NN)N[C@H]2C[C@]21N C8H15N5O3S
H -1.202 3.111 -0.198
H 2.146 0.633 -2.549
H 1.669 -2.010 3.731
H 0.978 -4.548 -1.101
O 0.060 -2.657 -1.911
O 1.431 -0.816 2.053
H 2.471 2.154 -0.732
C -2.079 1.346 -0.659
C 0.907 0.621 -0.943
H -3.980 -0.170 -0.036
C 0.033 -0.311 -0.129
H -4.825 1.220 -0.285
N -3.007 1.525 0.432
H 3.176 -1.530 2.909
C 0.658 -1.646 0.152
H -2.602 1.633 -1.579
H 2.236 -0.321 3.826
C 2.179 -1.208 3.202
N -0.927 2.148 -0.326
C 0.269 1.979 -1.092
C 0.566 -2.770 -0.822
H -0.162 0.149 0.835
H 0.342 2.443 -2.072
H 1.466 1.905 0.778
C 1.548 1.801 -0.293
O 1.092 -3.918 -0.378
N -4.191 0.749 0.347
S -1.571 -0.405 -1.006
N 1.596 -0.030 -2.020
N 1.335 -1.901 1.213
H -2.543 1.292 1.301
H 0.929 -0.465 -2.648

Rotational constants (GHz): 0.542, 0.323, 0.301

CO/N=C(/C(=O)O)[C@@H]1S[C@H](NN)N[C@@H]2C[C@@]21N, C8H15N5O3S

32
CO/N=C(/C(=O)O)[C@@H]1S[C@H](NN)N[C@@H]2C[C@@]21N C8H15N5O3S
S 0.826 1.774 0.552
N -1.024 2.863 -1.195
H -1.673 2.158 0.548
H 1.503 0.148 -2.830
H -2.621 1.823 -0.723
O 2.191 -2.415 1.526
C -3.000 -0.105 1.825
C 1.219 -0.004 0.608
H -3.559 0.780 1.534
H -0.738 3.818 -1.034
H 0.897 2.481 -1.747
H 2.110 -0.021 1.238
C 0.304 -0.982 1.294
C 1.011 -2.262 1.693
N -0.245 0.689 -1.662
H -3.447 -0.995 1.386
H -0.655 -2.836 2.287
C 0.909 -0.107 -1.958
N -2.081 2.562 -0.292
N -0.931 -1.002 1.630
C 0.881 -1.542 -1.516
C 1.697 -0.532 -0.754
C 0.114 1.990 -1.159
H 3.502 -1.289 -0.298
O 0.242 -3.204 2.239
H 1.447 -2.262 -2.086
H -2.977 -0.191 2.909
H -0.833 0.813 -2.477
O -1.682 0.092 1.314
H 3.554 0.270 -0.804
H -0.051 -1.882 -1.090
N 3.112 -0.629 -0.960

Rotational constants (GHz): 0.579, 0.412, 0.292

FC(F)(F)Oc1cccc(CN2CCNC2)c1, C11H13F3N2O

30
FC(F)(F)Oc1cccc(CN2CCNC2)c1 C11H13F3N2O
C -1.470 1.760 -1.266
H 0.748 1.957 -3.789
C 0.734 -1.805 0.486
H -0.064 -1.668 -0.241
C 0.351 1.770 -2.801
C 0.683 1.020 -0.525
C -0.661 1.274 -0.256
H 1.659 -2.073 -0.049
O -2.811 2.056 -0.980
C -0.989 2.021 -2.540
H 2.219 1.063 -2.017
C 1.755 -1.088 2.399
H 2.051 -3.222 2.723
H -0.563 -2.734 1.688
H -1.656 2.402 -3.299
N 0.412 -2.842 1.442
H 1.798 1.280 1.279
H 2.534 0.167 0.126
N 0.941 -0.599 1.291
F -3.703 0.577 -2.388
C 1.574 0.484 0.566
H 2.819 -1.122 2.119
F -4.884 1.488 -0.835
C 1.179 1.267 -1.802
F -3.405 0.002 -0.345
H 1.652 -0.441 3.269
H -1.069 1.076 0.724
H 0.618 -2.591 3.529
C -3.680 1.040 -1.137
C 1.226 -2.518 2.630

Rotational constants (GHz): 0.727, 0.273, 0.220